Conformers of CC(=O)OC(C)(C)CCN (calculated, gas phase, atoms numbered as in the SMILES, hydrogens last, machine-learned potential, ±0.004 eV):

| conformer | shape | energy above the lowest (eV) |
| --- | --- | --- |
| 1 | C1-C2-O4-C5 180°; C2-O4-C5-C6 66°; O4-C5-C8-C9 -48°; C5-C8-C9-N10 -179°; C8-C9-N10-H24 -64° | 0.000 |
| 2 | C1-C2-O4-C5 174°; C2-O4-C5-C6 67°; O4-C5-C8-C9 -48°; C5-C8-C9-N10 77°; C8-C9-N10-H24 56° | 0.003 |
| 3 | C1-C2-O4-C5 -180°; C2-O4-C5-C6 -64°; O4-C5-C8-C9 -64°; C5-C8-C9-N10 175°; C8-C9-N10-H24 -66° | 0.012 |
| 4 | C1-C2-O4-C5 179°; C2-O4-C5-C6 64°; O4-C5-C8-C9 -43°; C5-C8-C9-N10 -175°; C8-C9-N10-H24 -176° | 0.031 |
| 5 | C1-C2-O4-C5 -180°; C2-O4-C5-C6 -176°; O4-C5-C8-C9 178°; C5-C8-C9-N10 -178°; C8-C9-N10-H24 -180° | 0.040 |